# Reaction enthalpies from bond strengths, calculated (gas phase, 298.15 K, bond dissociation enthalpies in kJ/mol, machine-learned potential, ±2 kJ/mol)

oxiranylcyclohexane (C1CCC(C2CO2)CC1) + bromine (BrBr) → BrC1CCCCC1C1CO1 + hydrogen bromide (Br); broken C-H in oxiranylcyclohexane (C1CCC(C2CO2)CC1) 416.4, Br-Br in bromine (BrBr) 192.5; formed C-Br in BrC1CCCCC1C1CO1 301.8, H-Br in hydrogen bromide (Br) 364.7; ΔH 608.9 - 666.5 = -57.6 kJ/mol